Bond strengths (computed, gas phase, 298.15 K, ±1.9 kJ/mol)

N#Cc1cc(F)on1

| bond | radicals formed | bond dissociation enthalpy (kJ/mol) |
| --- | --- | --- |
| C-C | [C]#N + Fc1c[c]no1 | 549.1 |
| C-F | N#Cc1c[c]on1 + [F] | 540.2 |
| C-H | N#Cc1[c]c(F)on1 + [H] | 521.3 |

CN(C)C=CCCO

| bond | radicals formed | bond dissociation enthalpy (kJ/mol) |
| --- | --- | --- |
| C-N | [CH3] + C[N]C=CCCO | 275.9 |
| C-N | C[N]C + [CH]=CCCO | 401.4 |
| C-C | [CH]=CN(C)C + [CH2]CO | 431.4 |
| C-C | [CH2]C=CN(C)C + [CH2]O | 300.3 |
| C-O | [CH2]CC=CN(C)C + [OH] | 402.0 |
| C-H | [CH2]N(C)C=CCCO + [H] | 381.0 |
| C-H | CN(C)[C]=CCCO + [H] | 450.4 |
| C-H | CN(C)C=[C]CCO + [H] | 458.7 |
| C-H | CN(C)C=C[CH]CO + [H] | 359.2 |
| C-H | CN(C)C=CC[CH]O + [H] | 396.5 |
| O-H | CN(C)C=CCC[O] + [H] | 445.3 |

CC(C)C(=O)O

| bond | radicals formed | bond dissociation enthalpy (kJ/mol) |
| --- | --- | --- |
| C-C | [CH3] + C[CH]C(=O)O | 344.1 |
| C-C | C[CH]C + O=[C]O | 380.7 |
| C-O | CC(C)[C]=O + [OH] | 456.1 |
| C-H | [CH2]C(C)C(=O)O + [H] | 427.3 |
| C-H | C[C](C)C(=O)O + [H] | 375.8 |
| O-H | CC(C)C([O])=O + [H] | 456.4 |

C=CC(F)CP(C)C

| bond | radicals formed | bond dissociation enthalpy (kJ/mol) |
| --- | --- | --- |
| C-C | [CH]=C + CP(C)C[CH]F | 419.0 |
| C-F | C=C[CH]CP(C)C + [F] | 410.6 |
| C-C | C=C[CH]F + [CH2]P(C)C | 297.0 |
| C-P | [CH2]C(F)C=C + C[P]C | 309.5 |
| C-P | C=CC(F)C[P]C + [CH3] | 312.2 |
| C-H | [CH]=CC(F)CP(C)C + [H] | 467.9 |
| C-H | C=[C]C(F)CP(C)C + [H] | 458.9 |
| C-H | C=C[C](F)CP(C)C + [H] | 342.6 |
| C-H | C=CC(F)[CH]P(C)C + [H] | 402.0 |
| C-H | [CH2]P(C)CC(F)C=C + [H] | 410.1 |

C=COC(C=C)C=C

| bond | radicals formed | bond dissociation enthalpy (kJ/mol) |
| --- | --- | --- |
| C-O | [CH]=C + C=CC([O])C=C | 423.0 |
| C-O | C=C[O] + C=C[CH]C=C | 168.6 |
| C-C | C=C[CH]OC=C + [CH]=C | 346.9 |
| C-H | [CH]=COC(C=C)C=C + [H] | 474.1 |
| C-H | C=[C]OC(C=C)C=C + [H] | 455.4 |
| C-H | C=CO[C](C=C)C=C + [H] | 308.7 |
| C-H | C=[C]C(C=C)OC=C + [H] | 456.9 |
| C-H | [CH]=CC(C=C)OC=C + [H] | 464.1 |

NC(=O)c1nc[nH]n1

| bond | radicals formed | bond dissociation enthalpy (kJ/mol) |
| --- | --- | --- |
| C-N | [NH2] + O=[C]c1nc[nH]n1 | 429.1 |
| C-C | N[C]=O + [c]1nc[nH]n1 | 446.7 |
| N-H | [NH]C(=O)c1nc[nH]n1 + [H] | 484.0 |
| C-H | NC(=O)c1n[c][nH]n1 + [H] | 496.4 |
| N-H | NC(=O)C1=N[N]C=N1 + [H] | 460.3 |